Calculated enthalpies of isomers (isolated molecules, 298.15 K)

**C9H19FN3O2P (±1.1 kJ/mol)**

| isomer | relative enthalpy (kJ/mol) |
| --- | --- |
| COC(=O)[C@@]1(C)CNC[C@@]1(F)[P@@](C)CNN | 5.1 |
| COC(=O)[C@@]1(C)CNC[C@]1(F)[P@](C)CNN | 0.0 |
| COC(=O)[C@@]1(C)CNC[C@@]1(F)[P@](C)CNN | 2.5 |
| COC(=O)[C@@]1(C)CNC[C@]1(F)[P@@](C)CNN | 1.9 |

**C8H12OSi (±0.8 kJ/mol)**

| isomer | relative enthalpy (kJ/mol) |
| --- | --- |
| C#C/C=C/CO[C@@H]([SiH3])C=C | 0.5 |
| C#C/C=C\CO[C@@H]([SiH3])C=C | 0.0 |

**C22H28OSi (±1.4 kJ/mol)**

| isomer | relative enthalpy (kJ/mol) |
| --- | --- |
| C=C[C@@H]1[C@@H]([C@@H](C)c2cc([Si](C)(C)C)cc3ccccc23)C[C@@H]2O[C@H]12 | 0.0 |
| C=C[C@@H]1[C@@H]([C@H](C)c2cc([Si](C)(C)C)cc3ccccc23)C[C@H]2O[C@@H]12 | 2.6 |

**C9H13ClO (±2 kJ/mol)**

| isomer | relative enthalpy (kJ/mol) |
| --- | --- |
| C=C[C@@H](Cl)C[C@H](C=C)C(C)=O | 0.0 |
| CC(=O)C/C=C/[C@@H]1C[C@@H]1CCl | 20.0 |
| C=C[C@@H](C=O)C[C@@H](C=C)CCl | 34.1 |

**C20H29NO3 (±4 kJ/mol)**

| isomer | relative enthalpy (kJ/mol) |
| --- | --- |
| CC[C@@H]1[C@@H]2[C@H](C[C@@H]1OC(=O)c1ccccn1)OCC[C@@H]2C(C)(C)C | 70.4 |
| OC[C@@H]1C[C@@H](OC2CCCC2)[C@@H]2CCCC[C@@]12Oc1ccccn1 | 98.9 |
| CCO[C@@H]1N(C(=O)O)C[C@@H]2CCCCC[C@@]21[C@H](C)c1ccccc1 | 0.0 |
| C#CC[C@@](C)(COC)[C@@H]1CC[C@@]1(O)[C@H](CO)N(C)c1ccccc1 | 402.7 |

**C9H12N2O3S (±1 kJ/mol)**

| isomer | relative enthalpy (kJ/mol) |
| --- | --- |
| Cc1nncc2c1[C@@H](O)C[C@@H]2S(C)(=O)=O | 12.9 |
| Cc1nncc2c1[C@@H](O)C[C@H]2S(C)(=O)=O | 0.0 |

**C7H14N2OSi (±2 kJ/mol)**

| isomer | relative enthalpy (kJ/mol) |
| --- | --- |
| C[Si](C)(C)c1cc(CO)[nH]n1 | 0.0 |
| COc1cc([Si](C)(C)C)n[nH]1 | 35.5 |

**C9H14OSi (±2 kJ/mol)**

| isomer | relative enthalpy (kJ/mol) |
| --- | --- |
| [SiH3][C@@H]1CC[C@@H](c2ccco2)C1 | 85.3 |
| C=C[C@@H](C#CC)OC/C=C/[SiH3] | 354.9 |
| [SiH3]CCCOc1ccccc1 | 59.1 |
| OCC[SiH2]Cc1ccccc1 | 0.0 |
| CC#CC(=C=O)C[Si](C)(C)C | 130.7 |
| C#CCCC(=C=O)[Si](C)(C)C | 115.5 |